## Conformers (calculated, gas phase, atoms numbered as in the SMILES, hydrogens last, machine-learned potential, ±0.4 kJ/mol)

### C#CCCC[C@H](Br)CC(C)=O

conformer	shape	energy above the lowest (kJ/mol)
1	C2-C3-C4-C5 -55°; C3-C4-C5-C6 -55°; C4-C5-C6-Br7 -59°; C5-C6-C8-C9 -171°; C6-C8-C9-C10 -143°	0.0
2	C2-C3-C4-C5 -63°; C3-C4-C5-C6 -176°; C4-C5-C6-Br7 -66°; C5-C6-C8-C9 -71°; C6-C8-C9-C10 170°	0.9
3	C2-C3-C4-C5 61°; C3-C4-C5-C6 179°; C4-C5-C6-Br7 -67°; C5-C6-C8-C9 -73°; C6-C8-C9-C10 171°	1.1
4	C2-C3-C4-C5 -62°; C3-C4-C5-C6 -179°; C4-C5-C6-Br7 67°; C5-C6-C8-C9 -167°; C6-C8-C9-C10 -131°	3.7
5	C2-C3-C4-C5 179°; C3-C4-C5-C6 -178°; C4-C5-C6-Br7 -65°; C5-C6-C8-C9 -171°; C6-C8-C9-C10 -134°	4.4

### C#CCCC[C@H](Br)CCO

conformer	shape	energy above the lowest (kJ/mol)
1	C2-C3-C4-C5 178°; C3-C4-C5-C6 -177°; C4-C5-C6-Br7 -65°; C5-C6-C8-C9 -173°; C6-C8-C9-O10 60°	0.0
2	C2-C3-C4-C5 -54°; C3-C4-C5-C6 -52°; C4-C5-C6-Br7 -57°; C5-C6-C8-C9 -176°; C6-C8-C9-O10 -88°	0.0
3	C2-C3-C4-C5 -63°; C3-C4-C5-C6 -175°; C4-C5-C6-Br7 -64°; C5-C6-C8-C9 -178°; C6-C8-C9-O10 -89°	3.8
4	C2-C3-C4-C5 76°; C3-C4-C5-C6 -68°; C4-C5-C6-Br7 -62°; C5-C6-C8-C9 -174°; C6-C8-C9-O10 61°	4.8
5	C2-C3-C4-C5 -178°; C3-C4-C5-C6 -178°; C4-C5-C6-Br7 68°; C5-C6-C8-C9 -57°; C6-C8-C9-O10 -55°	5.1

### C#CCCC[C@H](Br)CF

conformer	shape	energy above the lowest (kJ/mol)
1	C2-C3-C4-C5 -54°; C3-C4-C5-C6 -52°; C4-C5-C6-Br7 -59°; C5-C6-C8-F9 -62°	0.0
2	C2-C3-C4-C5 -63°; C3-C4-C5-C6 -179°; C4-C5-C6-Br7 -68°; C5-C6-C8-F9 -63°	1.2
3	C2-C3-C4-C5 -54°; C3-C4-C5-C6 -53°; C4-C5-C6-Br7 -58°; C5-C6-C8-F9 -174°	3.2
4	C2-C3-C4-C5 -175°; C3-C4-C5-C6 -59°; C4-C5-C6-Br7 -61°; C5-C6-C8-F9 -63°	3.8
5	C2-C3-C4-C5 -178°; C3-C4-C5-C6 -175°; C4-C5-C6-Br7 67°; C5-C6-C8-F9 -56°	4.5

19
C#CCCC[C@H](Br)CF conformer 1, 0.0 kJ/mol
C -2.62 1.56 -0.44
C -2.21 0.43 -0.44
C -1.68 -0.94 -0.42
C -0.73 -1.19 0.76
C 0.41 -0.18 0.86
C 1.22 0.01 -0.40
Br 2.03 -1.68 -0.98
C 2.37 0.97 -0.22
F 1.86 2.22 0.11
H -2.98 2.56 -0.45
H -1.16 -1.13 -1.36
H -2.51 -1.64 -0.37
H -0.33 -2.19 0.66
H -1.30 -1.15 1.69
H 1.07 -0.47 1.68
H 0.00 0.80 1.11
H 0.60 0.32 -1.23
H 2.95 1.08 -1.14
H 3.02 0.64 0.59

19
C#CCCC[C@H](Br)CF conformer 2, 1.2 kJ/mol
C -2.27 1.97 -1.76
C -2.05 0.80 -1.56
C -1.76 -0.60 -1.29
C -0.99 -0.80 0.02
C 0.38 -0.15 -0.01
C 1.17 -0.33 1.26
Br 0.35 0.64 2.75
C 2.59 0.19 1.16
F 3.26 -0.55 0.20
H -2.47 3.00 -1.94
H -2.70 -1.15 -1.25
H -1.19 -1.02 -2.12
H -1.58 -0.39 0.84
H -0.89 -1.87 0.20
H 0.28 0.92 -0.22
H 0.97 -0.59 -0.82
H 1.18 -1.37 1.58
H 3.12 0.08 2.11
H 2.59 1.23 0.86

19
C#CCCC[C@H](Br)CF conformer 3, 3.2 kJ/mol
C 2.57 -0.80 1.49
C 1.68 0.00 1.56
C 0.57 0.95 1.62
C -0.79 0.29 1.35
C -0.84 -0.50 0.05
C -0.41 0.27 -1.19
Br -1.49 1.88 -1.43
C -0.51 -0.58 -2.42
F 0.01 0.06 -3.52
H 3.38 -1.50 1.44
H 0.55 1.42 2.60
H 0.74 1.75 0.90
H -1.02 -0.39 2.17
H -1.55 1.07 1.34
H -1.85 -0.87 -0.11
H -0.18 -1.36 0.13
H 0.61 0.64 -1.09
H -1.55 -0.84 -2.63
H 0.07 -1.50 -2.27

19
C#CCCC[C@H](Br)CF conformer 4, 3.8 kJ/mol
C 2.53 -2.85 1.69
C 2.02 -1.91 1.14
C 1.37 -0.78 0.48
C -0.05 -1.14 0.02
C -0.70 -0.03 -0.79
C -0.84 1.31 -0.08
Br -1.95 1.14 1.52
C -1.51 2.36 -0.94
F -0.71 2.59 -2.05
H 2.99 -3.68 2.17
H 1.97 -0.47 -0.38
H 1.34 0.06 1.17
H -0.66 -1.38 0.89
H 0.00 -2.03 -0.60
H -1.70 -0.35 -1.12
H -0.12 0.16 -1.70
H 0.11 1.68 0.27
H -1.62 3.30 -0.40
H -2.48 2.01 -1.29

### C=C(C)[C@H](Br)CC

conformer	shape	energy above the lowest (kJ/mol)
1	C1-C2-C4-Br5 -111°; C2-C4-C6-C7 -61°	0.0
2	C1-C2-C4-Br5 -111°; C2-C4-C6-C7 -170°	1.1
3	C1-C2-C4-Br5 111°; C2-C4-C6-C7 -172°	3.8
4	C1-C2-C4-Br5 104°; C2-C4-C6-C7 -68°	5.9
5	C1-C2-C4-Br5 130°; C2-C4-C6-C7 71°	11.2

18
C=C(C)[C@H](Br)CC conformer 1, 0.0 kJ/mol
C -1.97 0.85 0.28
C -0.66 0.68 0.50
C 0.33 1.80 0.44
C -0.14 -0.70 0.80
Br 0.46 -0.76 2.68
C 1.01 -1.15 -0.09
C 0.59 -1.20 -1.55
H -2.37 1.83 0.05
H -2.66 0.03 0.34
H -0.19 2.75 0.30
H 1.02 1.67 -0.39
H 0.91 1.85 1.35
H -0.96 -1.42 0.76
H 1.33 -2.13 0.25
H 1.86 -0.48 0.05
H -0.26 -1.87 -1.69
H 0.29 -0.21 -1.91
H 1.41 -1.55 -2.17

18
C=C(C)[C@H](Br)CC conformer 2, 1.1 kJ/mol
C -0.68 -1.48 1.81
C -0.80 -0.53 0.87
C -2.10 -0.24 0.18
C 0.41 0.25 0.46
Br 0.20 2.11 1.10
C 0.67 0.27 -1.04
C 2.02 0.87 -1.41
H -1.53 -2.07 2.11
H 0.27 -1.67 2.29
H -2.04 -0.48 -0.88
H -2.35 0.82 0.27
H -2.90 -0.82 0.63
H 1.28 -0.10 1.00
H 0.63 -0.78 -1.37
H -0.14 0.79 -1.54
H 2.17 0.84 -2.48
H 2.83 0.32 -0.94
H 2.08 1.91 -1.08

18
C=C(C)[C@H](Br)CC conformer 3, 3.8 kJ/mol
C 1.14 0.65 1.59
C 1.09 0.54 0.26
C 2.26 0.89 -0.61
C -0.13 0.04 -0.46
Br -0.92 1.57 -1.44
C -1.20 -0.61 0.39
C -2.31 -1.26 -0.42
H 2.03 1.00 2.08
H 0.30 0.40 2.22
H 2.59 0.01 -1.17
H 3.10 1.25 -0.02
H 1.99 1.65 -1.34
H 0.17 -0.62 -1.27
H -1.62 0.12 1.08
H -0.70 -1.38 0.99
H -3.01 -1.78 0.23
H -1.91 -1.99 -1.12
H -2.87 -0.51 -0.99

18
C=C(C)[C@H](Br)CC conformer 4, 5.9 kJ/mol
C -0.56 -1.66 0.05
C 0.51 -0.87 0.18
C 1.90 -1.38 -0.07
C 0.41 0.57 0.58
Br 0.99 0.70 2.47
C -0.94 1.25 0.44
C -1.34 1.42 -1.02
H -0.46 -2.70 -0.23
H -1.57 -1.30 0.23
H 2.36 -0.84 -0.90
H 1.89 -2.44 -0.31
H 2.53 -1.22 0.81
H 1.17 1.15 0.06
H -0.87 2.23 0.91
H -1.69 0.69 0.99
H -2.29 1.96 -1.09
H -1.45 0.46 -1.52
H -0.59 2.00 -1.56

### C=C(C)[C@H](Br)CCC(F)(F)F

conformer	shape	energy above the lowest (kJ/mol)
1	C1-C2-C4-Br5 -112°; C2-C4-C6-C7 -61°; C4-C6-C7-C8 -179°; C6-C7-C8-F9 60°	0.0
2	C1-C2-C4-Br5 -111°; C2-C4-C6-C7 -171°; C4-C6-C7-C8 179°; C6-C7-C8-F9 -58°	0.0
3	C1-C2-C4-Br5 -114°; C2-C4-C6-C7 -59°; C4-C6-C7-C8 -74°; C6-C7-C8-F9 -175°	2.2
4	C1-C2-C4-Br5 112°; C2-C4-C6-C7 -173°; C4-C6-C7-C8 176°; C6-C7-C8-F9 59°	2.4
5	C1-C2-C4-Br5 -113°; C2-C4-C6-C7 -176°; C4-C6-C7-C8 70°; C6-C7-C8-F9 -67°	2.6

### C=C(C)[C@H](Br)CCCC

conformer	shape	energy above the lowest (kJ/mol)
1	C1-C2-C4-Br5 -112°; C2-C4-C6-C7 -59°; C4-C6-C7-C8 -63°; C6-C7-C8-C9 -173°	0.0
2	C1-C2-C4-Br5 -111°; C2-C4-C6-C7 -170°; C4-C6-C7-C8 179°; C6-C7-C8-C9 -178°	0.4
3	C1-C2-C4-Br5 -111°; C2-C4-C6-C7 -62°; C4-C6-C7-C8 -175°; C6-C7-C8-C9 -65°	0.9
4	C1-C2-C4-Br5 -111°; C2-C4-C6-C7 -177°; C4-C6-C7-C8 58°; C6-C7-C8-C9 176°	1.4
5	C1-C2-C4-Br5 -110°; C2-C4-C6-C7 -169°; C4-C6-C7-C8 -177°; C6-C7-C8-C9 -62°	2.9